## Calculated conformers of CO[C@H]1OC[C@@]2(C)CCCCC[C@H]2S1 (isolated molecules, atoms numbered as in the SMILES, hydrogens last, ±0.004 eV)

conformer,shape,ΔE (eV)
1,C1-O2-C3-O4 69°,0.000
2,C1-O2-C3-O4 69°,0.017
3,C1-O2-C3-O4 -53°; O2 on C3 equatorial; C7 on C6 equatorial; C8 on C6 axial; C12 on C13 equatorial,0.021
4,C1-O2-C3-O4 -55°,0.066
5,C1-O2-C3-O4 67°,0.073